Enthalpies of isomers (computed, isolated molecules, 298.15 K, from a machine-learned potential, ±0.2 kcal/mol):

C7H12N2OS:

| isomer | enthalpy above the lowest of these (kcal/mol) |
| --- | --- |
| CO[C@@H](S)[C@@H](C)c1c[nH]cn1 | 0.0 |
| CO[C@@H](S)[C@H](C)c1c[nH]cn1 | 0.0 |

C7H11BO4S:

| isomer | enthalpy above the lowest of these (kcal/mol) |
| --- | --- |
| C=C[C@@H](OC(C)=O)S/C=C\B(O)O | 0.0 |
| C=C[C@@H](OC(C)=O)S/C=C/B(O)O | 0.1 |

C6H8O4:

| isomer | enthalpy above the lowest of these (kcal/mol) |
| --- | --- |
| COC(=O)C/C=C\C(=O)O | 0.0 |
| COC(=O)C/C=C/C(=O)O | 0.2 |

C7H13NO2S:

| isomer | enthalpy above the lowest of these (kcal/mol) |
| --- | --- |
| CS[C@@H]1CN(C(=O)O)C[C@H]1C | 0.0 |
| CS[C@@H]1CN(C(=O)O)C[C@@H]1C | 1.1 |